## Conformers of O=C1NC(=O)[C@@H](O)[C@@H]1[C@@H]1CO1 (computed, gas phase, atoms numbered as in the SMILES, hydrogens last, ±0.1 kcal/mol)

conformer  shape                                  relative energy (kcal/mol)
1          C4-C6-O7-H14 -41°; C6-C8-C9-C10 31°    0.00
2          C4-C6-O7-H14 -42°; C6-C8-C9-C10 153°   2.63
3          C4-C6-O7-H14 -38°; C6-C8-C9-C10 -112°  4.01

18
O=C1NC(=O)[C@@H](O)[C@@H]1[C@@H]1CO1 conformer 1, 0.00 kcal/mol
O 1.764 2.082 0.602
C 1.249 1.226 -0.065
N 1.238 1.190 -1.454
C 0.555 0.110 -1.971
O 0.531 -0.250 -3.120
C -0.174 -0.558 -0.815
O -0.119 -1.958 -0.901
C 0.527 -0.025 0.426
C -0.353 0.271 1.609
C -1.562 -0.504 1.861
O -1.634 0.818 1.305
H 1.739 1.855 -2.021
H -1.205 -0.187 -0.835
H -0.241 -2.189 -1.828
H 1.301 -0.738 0.721
H 0.151 0.751 2.439
H -1.939 -0.591 2.870
H -1.827 -1.301 1.177

18
O=C1NC(=O)[C@@H](O)[C@@H]1[C@@H]1CO1 conformer 2, 2.63 kcal/mol
O 1.451 -1.643 1.138
C 0.437 -1.021 0.966
N -0.780 -1.295 1.576
C -1.798 -0.450 1.191
O -2.898 -0.378 1.676
C -1.275 0.396 0.036
O -1.643 1.739 0.187
C 0.238 0.203 0.076
C 0.913 0.031 -1.253
C 2.307 0.411 -1.441
O 1.244 1.229 -1.946
H -0.882 -1.997 2.292
H -1.685 -0.029 -0.889
H -2.559 1.751 0.485
H 0.679 1.059 0.593
H 0.504 -0.750 -1.886
H 2.851 0.833 -0.606
H 2.897 -0.090 -2.195

18
O=C1NC(=O)[C@@H](O)[C@@H]1[C@@H]1CO1 conformer 3, 4.01 kcal/mol
O -1.220 2.053 0.478
C -1.075 0.896 0.193
N -2.004 -0.104 0.484
C -1.606 -1.362 0.100
O -2.273 -2.366 0.081
C -0.144 -1.260 -0.305
O 0.142 -2.043 -1.429
C 0.073 0.229 -0.558
C 1.467 0.691 -0.215
C 1.791 1.600 0.886
O 1.791 2.046 -0.474
H -2.914 0.102 0.864
H 0.449 -1.578 0.563
H -0.372 -2.854 -1.347
H -0.102 0.413 -1.622
H 2.230 -0.013 -0.534
H 2.770 1.538 1.343
H 0.996 2.013 1.490